Calculated bond dissociation enthalpies (gas phase, 298.15 K, from a machine-learned potential, ±0.5 kcal/mol):

**C#CN1CC(SC)CC1=O**

bond	radicals formed	bond dissociation enthalpy (kcal/mol)
C-N	[C]#C + CSC1C[N]C(=O)C1	122.8
C-S	C#CN1C[CH]CC1=O + C[S]	70.4
C-S	C#CN1CC([S])CC1=O + methyl radical, [CH3]	74.7
C-H	[C]#CN1CC(SC)CC1=O + hydrogen atom, [H]	123.3
C-H	C#CN1[CH]C(SC)CC1=O + hydrogen atom, [H]	92.6
C-H	C#CN1C[C](SC)CC1=O + hydrogen atom, [H]	91.6
C-H	C#CN1CC(S[CH2])CC1=O + hydrogen atom, [H]	94.1
C-H	C#CN1CC(SC)[CH]C1=O + hydrogen atom, [H]	93.4

**CCCNC(=O)CBr**

bond	radicals formed	bond dissociation enthalpy (kcal/mol)
C-C	methyl radical, [CH3] + [CH2]CNC(=O)CBr	90.5
C-C	ethyl radical, [CH2]C + [CH2]NC(=O)CBr	83.2
C-N	[CH2]CC + [NH]C(=O)CBr	98.9
C-N	CCC[NH] + O=[C]CBr	98.0
C-C	CCCN[C]=O + [CH2]Br	86.8
C-Br	[CH2]C(=O)NCCC + bromine atom, [Br]	66.7
C-H	[CH2]CCNC(=O)CBr + hydrogen atom, [H]	101.6
C-H	C[CH]CNC(=O)CBr + hydrogen atom, [H]	99.4
C-H	CC[CH]NC(=O)CBr + hydrogen atom, [H]	93.6
N-H	CCC[N]C(=O)CBr + hydrogen atom, [H]	109.7
C-H	CCCNC(=O)[CH]Br + hydrogen atom, [H]	94.5

**OCCc1cccc(Br)c1**

bond	radicals formed	bond dissociation enthalpy (kcal/mol)
C-O	hydroxyl radical, [OH] + [CH2]Cc1cccc(Br)c1	95.5
C-C	[CH2]O + [CH2]c1cccc(Br)c1	75.6
C-C	[CH2]CO + Brc1c[c]ccc1	104.2
C-Br	OCCc1c[c]ccc1 + bromine atom, [Br]	82.0
O-H	[O]CCc1cccc(Br)c1 + hydrogen atom, [H]	105.9
C-H	O[CH]Cc1cccc(Br)c1 + hydrogen atom, [H]	95.5
C-H	OC[CH]c1cccc(Br)c1 + hydrogen atom, [H]	90.1
C-H	OCCc1[c]ccc(Br)c1 + hydrogen atom, [H]	113.3
C-H	OCCc1c[c]cc(Br)c1 + hydrogen atom, [H]	112.8
C-H	OCCc1cc[c]c(Br)c1 + hydrogen atom, [H]	114.4
C-H	OCCc1[c]c(Br)ccc1 + hydrogen atom, [H]	113.9